**Electron affinities of radicals, calculated (isolated molecules, 298.15 K, ±1.9 kJ/mol)**

radical,anion,electron affinity (kJ/mol)
[NH]C(=O)c1ncno1,[NH-]C(=O)c1ncno1,350